Bond lengths and angles (calculated, gas phase, atoms numbered as in the SMILES, hydrogens last)

C1CC[C@@]23CSCN[C@@H]2CC[C@@H]3C1

bond	length (Å)
C1-C2	1.530
C2-C3	1.532
C3-C4	1.529
C4-C5	1.532
C5-S6	1.818
S6-C7	1.844
C7-N8	1.435
N8-C9	1.463
C9-C10	1.552
C10-C11	1.539
C11-C12	1.520
C12-C13	1.517
C13-C1	1.531
C9-C4	1.556
C12-C4	1.540

angle	value (degrees)
C2-C1-C13	112.7
C1-C2-C3	112.9
C2-C3-C4	110.9
C3-C4-C5	111.4
C3-C4-C9	116.2
C3-C4-C12	107.4
C5-C4-C9	107.7
C5-C4-C12	112.4
C9-C4-C12	101.3
C4-C5-S6	112.4
C5-S6-C7	97.2
S6-C7-N8	113.4
C7-N8-C9	113.6
N8-C9-C10	110.0

C1CC[C@@]23CSCN[C@@H]2CC[C@H]3C1

bond	length (Å)
C1-C2	1.539
C2-C3	1.526
C3-C4	1.532
C4-C5	1.535
C5-S6	1.810
S6-C7	1.825
C7-N8	1.440
N8-C9	1.459
C9-C10	1.525
C10-C11	1.532
C11-C12	1.550
C12-C13	1.524
C13-C1	1.531
C9-C4	1.548
C12-C4	1.555

angle	value (degrees)
C2-C1-C13	111.7
C1-C2-C3	111.3
C2-C3-C4	111.0
C3-C4-C5	110.6
C3-C4-C9	112.8
C3-C4-C12	111.8
C5-C4-C9	110.5
C5-C4-C12	108.2
C9-C4-C12	102.6
C4-C5-S6	114.1
C5-S6-C7	95.7
S6-C7-N8	114.9
C7-N8-C9	115.1
N8-C9-C10	114.1

C1CC[C@@]23NCC[C@@H]2CC[C@@H]3C1

bond	length (Å)
C1-C2	1.530
C2-C3	1.533
C3-C4	1.522
C4-N5	1.487
N5-C6	1.470
C6-C7	1.525
C7-C8	1.524
C8-C9	1.554
C9-C10	1.540
C10-C11	1.519
C11-C12	1.515
C12-C1	1.531
C8-C4	1.549
C11-C4	1.534

angle	value (degrees)
C2-C1-C12	112.2
C1-C2-C3	112.1
C2-C3-C4	110.2
C3-C4-N5	110.5
C3-C4-C8	117.7
C3-C4-C11	109.2
N5-C4-C8	104.6
N5-C4-C11	110.8
C8-C4-C11	103.7
C4-N5-C6	108.9
N5-C6-C7	105.5
C6-C7-C8	101.4
C7-C8-C9	113.3
C7-C8-C4	104.0

C1CC[C@@]23NCC[C@@H]2CC[C@H]3C1

bond	length (Å)
C1-C2	1.522
C2-C3	1.522
C3-C4	1.532
C4-N5	1.475
N5-C6	1.460
C6-C7	1.522
C7-C8	1.544
C8-C9	1.540
C9-C10	1.534
C10-C11	1.531
C11-C12	1.533
C12-C1	1.521
C8-C4	1.560
C11-C4	1.540

angle	value (degrees)
C2-C1-C12	109.5
C1-C2-C3	109.7
C2-C3-C4	114.0
C3-C4-N5	110.9
C3-C4-C8	114.3
C3-C4-C11	113.9
N5-C4-C8	102.1
N5-C4-C11	109.2
C8-C4-C11	105.5
C4-N5-C6	106.6
N5-C6-C7	101.4
C6-C7-C8	104.6
C7-C8-C9	113.5
C7-C8-C4	105.1

C1CC[C@@]23NCC[C@H]2CC[C@@H]3C1

bond	length (Å)
C1-C2	1.543
C2-C3	1.545
C3-C4	1.533
C4-N5	1.486
N5-C6	1.503
C6-C7	1.576
C7-C8	1.512
C8-C9	1.522
C9-C10	1.559
C10-C11	1.536
C11-C12	1.514
C12-C1	1.542
C8-C4	1.529
C11-C4	1.540

angle	value (degrees)
C2-C1-C12	114.8
C1-C2-C3	116.4
C2-C3-C4	106.0
C3-C4-N5	103.8
C3-C4-C8	123.4
C3-C4-C11	104.2
N5-C4-C8	100.0
N5-C4-C11	124.9
C8-C4-C11	102.6
C4-N5-C6	101.4
N5-C6-C7	109.2
C6-C7-C8	97.8
C7-C8-C9	139.0
C7-C8-C4	101.8

C1CC[C@@]23NCC[C@H]2CC[C@H]3C1

bond	length (Å)
C1-C2	1.524
C2-C3	1.526
C3-C4	1.541
C4-N5	1.461
N5-C6	1.494
C6-C7	1.556
C7-C8	1.517
C8-C9	1.520
C9-C10	1.563
C10-C11	1.559
C11-C12	1.525
C12-C1	1.526
C8-C4	1.520
C11-C4	1.529

angle	value (degrees)
C2-C1-C12	110.5
C1-C2-C3	110.3
C2-C3-C4	111.0
C3-C4-N5	111.9
C3-C4-C8	113.8
C3-C4-C11	109.8
N5-C4-C8	100.1
N5-C4-C11	119.9
C8-C4-C11	100.5
C4-N5-C6	105.3
N5-C6-C7	106.5
C6-C7-C8	100.9
C7-C8-C9	129.3
C7-C8-C4	102.6